Tautomers, calculated (isolated molecules, 298.15 K, machine-learned potential, ±0.016 eV):

tautomer A: tautomer B; ΔH (A to B) (eV); ΔG (A to B) (eV); B at equilibrium (%)
CCc1nc(C)c[nH]1: CCc1ncc(C)[nH]1; 0.029; 0.032; 23